Geometry (computed, gas phase, Å, at the energy minimum)

c1ccc2c(c1)C[C@H]1NCCC[C@@H]1CN2, C13H18N2:

33
c1ccc2c(c1)C[C@H]1NCCC[C@@H]1CN2 C13H18N2
C -1.042 3.587 1.859
C -0.119 4.205 1.025
C 0.425 3.502 -0.042
C 0.042 2.185 -0.303
C -0.919 1.567 0.509
C -1.432 2.280 1.592
C -1.448 0.198 0.189
C -0.438 -0.945 0.273
N -1.183 -2.194 0.439
C -0.314 -3.363 0.517
C 0.648 -3.487 -0.658
C 1.438 -2.196 -0.822
C 0.514 -0.983 -0.927
C 1.353 0.276 -1.076
N 0.589 1.485 -1.397
H -1.463 4.119 2.700
H 0.190 5.224 1.209
H 1.161 3.973 -0.682
H -2.172 1.803 2.221
H -2.257 -0.034 0.881
H -1.869 0.210 -0.823
H 0.161 -0.817 1.183
H -1.820 -2.300 -0.344
H -0.941 -4.250 0.604
H 0.258 -3.281 1.445
H 0.077 -3.684 -1.571
H 1.320 -4.334 -0.508
H 2.097 -2.064 0.044
H 2.082 -2.247 -1.703
H -0.102 -1.082 -1.829
H 1.950 0.420 -0.164
H 2.054 0.118 -1.898
H 1.160 2.111 -1.945

Rotational constants (GHz): 1.443, 0.377, 0.317

CC(=O)[C@H]1CC[C@H](S(N)(=O)=O)[C@H](Cl)[C@H]2CCCO[C@H]2C1, C13H22ClNO4S:

42
CC(=O)[C@H]1CC[C@H](S(N)(=O)=O)[C@H](Cl)[C@H]2CCCO[C@H]2C1 C13H22ClNO4S
C 2.468 -0.788 -3.487
C 2.605 0.282 -2.433
O 3.597 0.974 -2.360
C 1.455 0.459 -1.454
C 0.148 0.702 -2.217
C -1.044 1.148 -1.375
C -1.534 0.086 -0.385
S -3.237 -0.389 -0.689
N -4.073 1.015 -0.798
O -3.664 -1.151 0.442
O -3.267 -0.945 -2.006
C -1.251 0.355 1.085
Cl -2.228 1.775 1.640
C 0.217 0.643 1.410
C 0.426 0.796 2.927
C 0.262 -0.540 3.646
C 1.147 -1.595 3.007
O 0.936 -1.672 1.602
C 1.219 -0.439 0.963
C 1.417 -0.763 -0.515
H 2.035 -1.700 -3.076
H 1.794 -0.434 -4.269
H 3.440 -0.994 -3.925
H 1.714 1.353 -0.883
H 0.328 1.473 -2.970
H -0.131 -0.207 -2.758
H -0.808 2.062 -0.827
H -1.857 1.408 -2.051
H -1.071 -0.878 -0.603
H -4.485 1.296 0.081
H -4.732 0.965 -1.562
H -1.626 -0.482 1.665
H 0.491 1.584 0.929
H -0.254 1.540 3.335
H 1.441 1.168 3.086
H 0.528 -0.436 4.699
H -0.778 -0.869 3.611
H 0.936 -2.588 3.397
H 2.203 -1.363 3.194
H 2.189 -0.068 1.328
H 2.371 -1.294 -0.562
H 0.673 -1.488 -0.843

Rotational constants (GHz): 0.336, 0.247, 0.176

CC(=O)[C@H]1CC[C@H](S(N)(=O)=O)[C@H](Cl)[C@@H]2CCCO[C@@H]2C1, C13H22ClNO4S:

42
CC(=O)[C@H]1CC[C@H](S(N)(=O)=O)[C@H](Cl)[C@@H]2CCCO[C@@H]2C1 C13H22ClNO4S
C -2.494 -1.555 -3.287
C -2.240 -1.237 -1.838
O -2.492 -2.032 -0.957
C -1.613 0.118 -1.533
C -2.125 0.659 -0.194
C -1.304 1.797 0.431
C -0.419 1.342 1.589
S -0.088 2.710 2.711
N 0.429 3.923 1.736
O -1.348 3.150 3.223
O 0.949 2.286 3.600
C 0.848 0.536 1.298
Cl 2.045 1.531 0.385
C 0.564 -0.855 0.689
C 1.454 -1.930 1.329
C 2.858 -1.926 0.741
C 2.758 -2.065 -0.765
O 1.964 -1.034 -1.324
C 0.630 -1.031 -0.837
C -0.088 0.000 -1.692
H -3.293 -0.910 -3.657
H -2.784 -2.595 -3.398
H -1.609 -1.344 -3.887
H -1.927 0.807 -2.322
H -3.141 1.018 -0.364
H -2.228 -0.167 0.507
H -1.991 2.537 0.838
H -0.696 2.317 -0.309
H -1.019 0.709 2.252
H 1.433 3.929 1.623
H 0.049 4.803 2.055
H 1.341 0.388 2.255
H -0.464 -1.095 0.971
H 1.476 -1.799 2.412
H 0.996 -2.905 1.137
H 3.446 -2.750 1.149
H 3.376 -0.996 0.982
H 2.322 -3.041 -1.020
H 3.730 -1.986 -1.246
H 0.193 -2.023 -1.027
H 0.367 0.975 -1.528
H 0.136 -0.263 -2.727

Rotational constants (GHz): 0.404, 0.233, 0.177

CC(=O)[C@H]1CC[C@H](S(N)(=O)=O)[C@@H](Cl)[C@@H]2CCCO[C@H]2C1, C13H22ClNO4S:

42
CC(=O)[C@H]1CC[C@H](S(N)(=O)=O)[C@@H](Cl)[C@@H]2CCCO[C@H]2C1 C13H22ClNO4S
C -1.320 3.873 0.562
C -0.708 2.674 1.240
O -1.102 2.290 2.320
C 0.469 2.001 0.538
C 1.127 0.967 1.456
C 2.184 0.083 0.785
C 1.789 -1.346 0.345
S 3.372 -2.065 -0.228
N 3.329 -3.687 -0.117
O 4.373 -1.672 0.713
O 3.474 -1.722 -1.610
C 0.699 -1.437 -0.732
Cl 0.506 -3.153 -1.292
C -0.668 -0.857 -0.282
C -1.883 -1.769 -0.479
C -3.144 -1.052 -0.017
C -3.284 0.260 -0.755
O -2.135 1.069 -0.564
C -0.937 0.466 -1.018
C 0.134 1.532 -0.886
H -1.894 4.440 1.289
H -1.985 3.524 -0.228
H -0.557 4.505 0.108
H 1.198 2.808 0.393
H 1.625 1.527 2.248
H 0.373 0.381 1.975
H 2.629 0.599 -0.069
H 2.997 -0.060 1.491
H 1.484 -1.926 1.221
H 3.423 -4.016 0.831
H 2.583 -4.117 -0.642
H 1.057 -0.940 -1.631
H -0.619 -0.644 0.784
H -1.750 -2.699 0.071
H -1.980 -2.033 -1.535
H -4.022 -1.674 -0.200
H -3.094 -0.852 1.056
H -4.125 0.846 -0.391
H -3.423 0.077 -1.829
H -1.046 0.220 -2.087
H -0.201 2.391 -1.470
H 1.051 1.187 -1.365

Rotational constants (GHz): 0.469, 0.209, 0.162

CC(=O)[C@H]1CC[C@H](S(N)(=O)=O)[C@@H](Cl)[C@@H]2CCCO[C@@H]2C1, C13H22ClNO4S:

42
CC(=O)[C@H]1CC[C@H](S(N)(=O)=O)[C@@H](Cl)[C@@H]2CCCO[C@@H]2C1 C13H22ClNO4S
C -3.887 -1.743 -0.658
C -2.937 -0.928 -1.497
O -3.263 -0.471 -2.570
C -1.542 -0.724 -0.919
C -0.724 -1.963 -1.340
C 0.502 -2.278 -0.486
C 1.439 -1.074 -0.357
S 3.126 -1.672 -0.439
N 4.005 -0.302 -0.201
O 3.341 -2.034 -1.807
O 3.355 -2.622 0.599
C 1.053 -0.130 0.803
Cl 2.096 -0.344 2.260
C 0.945 1.324 0.325
C 1.172 2.399 1.391
C 0.042 2.437 2.413
C -1.283 2.574 1.692
O -1.450 1.534 0.740
C -0.458 1.560 -0.277
C -0.958 0.627 -1.380
H -4.750 -2.040 -1.246
H -3.394 -2.618 -0.236
H -4.214 -1.123 0.179
H -1.663 -0.727 0.165
H -0.415 -1.826 -2.379
H -1.367 -2.845 -1.326
H 1.028 -3.114 -0.948
H 0.211 -2.604 0.514
H 1.396 -0.494 -1.279
H 4.332 -0.221 0.752
H 4.748 -0.257 -0.885
H 0.084 -0.442 1.179
H 1.688 1.475 -0.463
H 1.215 3.362 0.875
H 2.134 2.254 1.877
H 0.038 1.522 3.007
H 0.177 3.274 3.099
H -1.339 3.543 1.180
H -2.128 2.496 2.374
H -0.427 2.572 -0.705
H -0.174 0.485 -2.126
H -1.754 1.158 -1.899

Rotational constants (GHz): 0.373, 0.244, 0.173

C=CO[C@H](/C=C/P(C)C)CCO, C9H17O2P:

29
C=CO[C@H](/C=C/P(C)C)CCO C9H17O2P
C -2.824 -0.041 0.531
C -2.060 -1.127 0.639
O -0.753 -1.199 1.014
C -0.129 0.006 1.461
C 0.261 0.911 0.328
C 0.277 0.572 -0.961
P 0.833 1.728 -2.243
C -0.529 1.488 -3.454
C 2.100 0.666 -3.049
C 1.095 -0.391 2.277
C 0.772 -1.280 3.469
O 0.513 -2.622 3.103
H -2.465 0.960 0.703
H -3.854 -0.173 0.239
H -2.439 -2.116 0.428
H -0.835 0.527 2.118
H 0.585 1.905 0.625
H -0.054 -0.424 -1.251
H -0.709 0.432 -3.658
H -1.444 1.936 -3.069
H -0.271 1.989 -4.387
H 2.428 1.139 -3.974
H 2.963 0.567 -2.393
H 1.711 -0.327 -3.279
H 1.566 0.530 2.627
H 1.809 -0.900 1.627
H 1.625 -1.311 4.144
H -0.074 -0.857 4.024
H -0.098 -2.589 2.362

Rotational constants (GHz): 1.276, 0.385, 0.330